Isomers of C10H14N2O2, calculated (gas phase, 298.15 K, machine-learned potential, ±3 kJ/mol):

isomer	ΔH relative to the lowest isomer listed (kJ/mol)
CC(=O)Oc1ccnc(C(C)(C)C)n1	0
CC(=O)C[C@@](N)(O)c1ccc(N)cc1	9
NCCC(=O)OCc1ccc(N)cc1	18
CN(C)c1cccc(NC(=O)CO)c1	61